Bond strengths, computed (isolated molecules, 298.15 K, some bonds left out, from a machine-learned potential, ±0.02 eV)

**CC(=O)COC(=O)C(N)C(=O)O**

bond,radicals formed,bond dissociation enthalpy (eV)
C-C,CC(=O)COC(=O)[CH]N + O=[C]O,3.090
C-C,CC(=O)CO[C]=O + N[CH]C(=O)O,3.184
C-H,CC(=O)COC(=O)[C](N)C(=O)O + [H] (hydrogen atom),3.324
C-N,CC(=O)COC(=O)[CH]C(=O)O + [NH2] (amino radical),3.467
C-C,C[C]=O (acetyl radical) + [CH2]OC(=O)C(N)C(=O)O,3.598
C-O,[CH2]C(C)=O + NC(C([O])=O)C(=O)O,3.660
C-C,[CH3] (methyl radical) + NC(C(=O)O)C(=O)OC[C]=O,3.735
C-H,CC(=O)[CH]OC(=O)C(N)C(=O)O + [H] (hydrogen atom),4.036
C-H,[CH2]C(=O)COC(=O)C(N)C(=O)O + [H] (hydrogen atom),4.195
C-O,CC(=O)C[O] + NC([C]=O)C(=O)O,4.345
N-H,CC(=O)COC(=O)C([NH])C(=O)O + [H] (hydrogen atom),4.495
C-O,CC(=O)COC(=O)C(N)[C]=O + [OH] (hydroxyl radical),4.781

**CC(=O)COC(=O)C(N)C(C)C**

bond,radicals formed,bond dissociation enthalpy (eV)
C-C,CC(=O)COC(=O)[CH]N + C[CH]C (isopropyl radical),3.016
C-H,CC(=O)COC(=O)[C](N)C(C)C + [H] (hydrogen atom),3.501
C-N,CC(=O)COC(=O)[CH]C(C)C + [NH2] (amino radical),3.515
C-C,C[C]=O (acetyl radical) + [CH2]OC(=O)C(N)C(C)C,3.576
C-C,[CH3] (methyl radical) + CC(C)C(N)C(=O)OC[C]=O,3.739
C-C,CC(=O)CO[C]=O + CC(C)[CH]N,3.869
C-C,C[CH]C(N)C(=O)OCC(C)=O + [CH3] (methyl radical),3.900
C-H,CC(=O)[CH]OC(=O)C(N)C(C)C + [H] (hydrogen atom),3.964
C-H,[CH2]C(=O)COC(=O)C(N)C(C)C + [H] (hydrogen atom),4.231
C-H,C[C](C)C(N)C(=O)OCC(C)=O + [H] (hydrogen atom),4.249
C-O,CC(=O)C[O] + CC(C)C(N)[C]=O,4.308
N-H,CC(=O)COC(=O)C([NH])C(C)C + [H] (hydrogen atom),4.378
C-H,[CH2]C(C)C(N)C(=O)OCC(C)=O + [H] (hydrogen atom),4.443

**CC(=O)COC(=O)C(N)C(N)=O**

bond,radicals formed,bond dissociation enthalpy (eV)
C-C,CC(=O)COC(=O)[CH]N + N[C]=O,3.030
C-H,CC(=O)COC(=O)[C](N)C(N)=O + [H] (hydrogen atom),3.160
C-C,CC(=O)CO[C]=O + N[CH]C(N)=O,3.409
C-N,CC(=O)COC(=O)[CH]C(N)=O + [NH2] (amino radical),3.509
C-C,C[C]=O (acetyl radical) + [CH2]OC(=O)C(N)C(N)=O,3.650
C-O,[CH2]C(C)=O + NC(=O)C(N)C([O])=O,3.697
C-C,[CH3] (methyl radical) + NC(=O)C(N)C(=O)OC[C]=O,3.780
C-H,CC(=O)[CH]OC(=O)C(N)C(N)=O + [H] (hydrogen atom),4.004
C-H,[CH2]C(=O)COC(=O)C(N)C(N)=O + [H] (hydrogen atom),4.199
C-O,CC(=O)C[O] + NC(=O)C(N)[C]=O,4.431
N-H,CC(=O)COC(=O)C([NH])C(N)=O + [H] (hydrogen atom),4.447
C-N,CC(=O)COC(=O)C(N)[C]=O + [NH2] (amino radical),4.493
N-H,CC(=O)COC(=O)C(N)C([NH])=O + [H] (hydrogen atom),4.934

**CC(=O)COC(=O)C(N)C=O**

bond,radicals formed,bond dissociation enthalpy (eV)
C-C,CC(=O)COC(=O)[CH]N + [CH]=O (formyl radical),2.718
C-C,CC(=O)CO[C]=O + N[CH]C=O,2.972
C-H,CC(=O)COC(=O)[C](N)C=O + [H] (hydrogen atom),2.975
C-N,CC(=O)COC(=O)[CH]C=O + [NH2] (amino radical),3.375
C-C,C[C]=O (acetyl radical) + [CH2]OC(=O)C(N)C=O,3.563
C-C,[CH3] (methyl radical) + NC(C=O)C(=O)OC[C]=O,3.722
C-H,CC(=O)COC(=O)C(N)[C]=O + [H] (hydrogen atom),3.940
C-H,CC(=O)[CH]OC(=O)C(N)C=O + [H] (hydrogen atom),4.023
C-H,[CH2]C(=O)COC(=O)C(N)C=O + [H] (hydrogen atom),4.155
C-O,CC(=O)C[O] + NC([C]=O)C=O,4.312
N-H,CC(=O)COC(=O)C([NH])C=O + [H] (hydrogen atom),4.485

**CC(=O)COC(=O)C(N)CN**

bond,radicals formed,bond dissociation enthalpy (eV)
C-C,CC(=O)COC(=O)[CH]N + [CH2]N,2.799
C-H,CC(=O)COC(=O)[C](N)CN + [H] (hydrogen atom),3.424
C-C,C[C]=O (acetyl radical) + [CH2]OC(=O)C(N)CN,3.559
C-N,CC(=O)COC(=O)[CH]CN + [NH2] (amino radical),3.572
C-C,[CH3] (methyl radical) + NCC(N)C(=O)OC[C]=O,3.720
C-C,CC(=O)CO[C]=O + N[CH]CN,3.787
C-N,[CH2]C(N)C(=O)OCC(C)=O + [NH2] (amino radical),3.790
C-H,CC(=O)[CH]OC(=O)C(N)CN + [H] (hydrogen atom),3.967
C-H,CC(=O)COC(=O)C(N)[CH]N + [H] (hydrogen atom),3.972
C-H,[CH2]C(=O)COC(=O)C(N)CN + [H] (hydrogen atom),4.209
C-O,CC(=O)C[O] + NCC(N)[C]=O,4.263
N-H,CC(=O)COC(=O)C(N)C[NH] + [H] (hydrogen atom),4.335
N-H,CC(=O)COC(=O)C([NH])CN + [H] (hydrogen atom),4.386

**CC(=O)COC(=O)C(N)CO**

bond,radicals formed,bond dissociation enthalpy (eV)
C-C,CC(=O)COC(=O)[CH]N + [CH2]O,3.057
C-H,CC(=O)COC(=O)[C](N)CO + [H] (hydrogen atom),3.566
C-C,C[C]=O (acetyl radical) + [CH2]OC(=O)C(N)CO,3.587
C-N,CC(=O)COC(=O)[CH]CO + [NH2] (amino radical),3.643
C-C,[CH3] (methyl radical) + NC(CO)C(=O)OC[C]=O,3.752
C-C,CC(=O)CO[C]=O + N[CH]CO,3.910
C-H,CC(=O)[CH]OC(=O)C(N)CO + [H] (hydrogen atom),4.037
C-H,[CH2]C(=O)COC(=O)C(N)CO + [H] (hydrogen atom),4.141
C-H,CC(=O)COC(=O)C(N)[CH]O + [H] (hydrogen atom),4.168
C-O,[CH2]C(N)C(=O)OCC(C)=O + [OH] (hydroxyl radical),4.232
C-O,CC(=O)C[O] + NC([C]=O)CO,4.348
N-H,CC(=O)COC(=O)C([NH])CO + [H] (hydrogen atom),4.386
O-H,CC(=O)COC(=O)C(N)C[O] + [H] (hydrogen atom),4.661

**CC(=O)COC(=O)C(N)F**

bond,radicals formed,bond dissociation enthalpy (eV)
C-C,C[C]=O (acetyl radical) + [CH2]OC(=O)C(N)F,3.545
C-O,[CH2]C(C)=O + NC(F)C([O])=O,3.657
C-C,[CH3] (methyl radical) + NC(F)C(=O)OC[C]=O,3.719
C-H,CC(=O)COC(=O)[C](N)F + [H] (hydrogen atom),3.810
C-N,CC(=O)COC(=O)[CH]F + [NH2] (amino radical),3.840
C-C,CC(=O)CO[C]=O + N[CH]F,3.944
C-H,CC(=O)[CH]OC(=O)C(N)F + [H] (hydrogen atom),3.974
C-H,[CH2]C(=O)COC(=O)C(N)F + [H] (hydrogen atom),4.193
C-F,CC(=O)COC(=O)[CH]N + [F] (fluorine atom),4.208
C-O,CC(=O)C[O] + NC(F)[C]=O,4.303
N-H,CC(=O)COC(=O)C([NH])F + [H] (hydrogen atom),4.607

**CC(=O)COC(=O)C(N)N**

bond,radicals formed,bond dissociation enthalpy (eV)
C-N,CC(=O)COC(=O)[CH]N + [NH2] (amino radical),2.990
C-H,CC(=O)COC(=O)[C](N)N + [H] (hydrogen atom),3.239
C-C,C[C]=O (acetyl radical) + [CH2]OC(=O)C(N)N,3.549
C-C,[CH3] (methyl radical) + NC(N)C(=O)OC[C]=O,3.686
C-C,CC(=O)CO[C]=O + N[CH]N,3.761
C-H,CC(=O)[CH]OC(=O)C(N)N + [H] (hydrogen atom),3.946
C-H,[CH2]C(=O)COC(=O)C(N)N + [H] (hydrogen atom),4.160
C-O,CC(=O)C[O] + NC(N)[C]=O,4.265
N-H,CC(=O)COC(=O)C([NH])N + [H] (hydrogen atom),4.455